Calculated vibrations (isolated molecules, harmonic):

**CCc1cccc(-c2ccccc2)n1, C13H13N**

Harmonic vibrations (cm^-1): 36, 47, 90, 117, 141, 216, 244, 299, 322, 348, 411, 417, 459, 516, 558, 625, 632, 664, 706, 716, 758, 773, 793, 830, 860, 865, 912, 940, 992, 994, 1004, 1007, 1008, 1018, 1046, 1066, 1093, 1100, 1107, 1127, 1172, 1178, 1201, 1247, 1266, 1296, 1317, 1330, 1354, 1373, 1408, 1447, 1484, 1490, 1493, 1504, 1517, 1537, 1619, 1628, 1639, 1653, 3040, 3051, 3096, 3118, 3130, 3179, 3185, 3186, 3195, 3200, 3206, 3213, 3214
Zero-point energy: 141.6 kcal/mol
Entropy at 298.15 K (vibrations below 60 cm^-1 counted as 60): 451.2 J/(mol K)
Rotational constants (GHz): 1.436, 0.407, 0.337

**CCc1cccc(C(C)(C)C)n1, C11H17N**

Harmonic vibrations (cm^-1): 34, 46, 111, 137, 179, 230, 236, 274, 284, 312, 324, 330, 337, 386, 387, 467, 481, 544, 562, 676, 696, 765, 791, 820, 827, 903, 913, 950, 957, 964, 1001, 1005, 1010, 1049, 1052, 1082, 1094, 1121, 1167, 1197, 1247, 1250, 1258, 1272, 1304, 1327, 1371, 1391, 1396, 1407, 1424, 1457, 1483, 1489, 1491, 1497, 1499, 1504, 1506, 1512, 1517, 1531, 1625, 1635, 3027, 3028, 3033, 3039, 3050, 3094, 3100, 3102, 3106, 3109, 3117, 3128, 3129, 3133, 3184, 3201, 3226
Zero-point energy: 161.4 kcal/mol
Entropy at 298.15 K (vibrations below 60 cm^-1 counted as 60): 456.2 J/(mol K)
Rotational constants (GHz): 1.479, 0.661, 0.526

**CCc1cccc(C(N)=O)n1, C8H10N2O**

Harmonic vibrations (cm^-1): 40, 60, 128, 159, 178, 235, 273, 300, 362, 390, 439, 491, 536, 584, 618, 654, 713, 753, 776, 795, 847, 887, 940, 1003, 1015, 1017, 1074, 1095, 1096, 1116, 1168, 1198, 1256, 1272, 1308, 1370, 1401, 1410, 1462, 1491, 1497, 1505, 1517, 1597, 1622, 1643, 1765, 3042, 3053, 3096, 3121, 3130, 3190, 3205, 3230, 3601, 3750
Zero-point energy: 107.9 kcal/mol
Entropy at 298.15 K (vibrations below 60 cm^-1 counted as 60): 420.9 J/(mol K)
Rotational constants (GHz): 1.842, 0.809, 0.587

**CCc1cccc(CC)n1, C9H13N**

Harmonic vibrations (cm^-1): 40, 45, 116, 149, 203, 231, 283, 299, 350, 424, 458, 534, 566, 674, 712, 761, 785, 796, 824, 894, 909, 987, 1003, 1010, 1015, 1068, 1093, 1094, 1105, 1124, 1173, 1238, 1261, 1270, 1290, 1314, 1366, 1378, 1406, 1408, 1468, 1489, 1491, 1493, 1504, 1504, 1517, 1517, 1626, 1639, 3040, 3040, 3049, 3051, 3093, 3095, 3117, 3118, 3129, 3130, 3183, 3195, 3206
Zero-point energy: 126.3 kcal/mol
Entropy at 298.15 K (vibrations below 60 cm^-1 counted as 60): 413.7 J/(mol K)
Rotational constants (GHz): 1.868, 1.043, 0.733